## Computed effects of one substituent (gas phase, 298.15 K, machine-learned potential, ±0.02 eV)

### Bond dissociation enthalpy

substituent     molecule                     product                               bond dissociation enthalpy (eV)
bromo           Clc1ccc(CCCBr)cc1            Clc1ccc(C[CH]CBr)cc1 + [H]            4.187
methylsulfinyl  CS(=O)CCCc1ccc(Cl)cc1        CS(=O)C[CH]Cc1ccc(Cl)cc1 + [H]        4.207
chloro          ClCCCc1ccc(Cl)cc1            ClC[CH]Cc1ccc(Cl)cc1 + [H]            4.277
H               CCCc1ccc(Cl)cc1              C[CH]Cc1ccc(Cl)cc1 + [H]              4.298
4-chlorophenyl  Clc1ccc(CCCc2ccc(Cl)cc2)cc1  Clc1ccc(C[CH]Cc2ccc(Cl)cc2)cc1 + [H]  4.303
cyclopropyl     Clc1ccc(CCCC2CC2)cc1         Clc1ccc(C[CH]CC2CC2)cc1 + [H]         4.311
chloromethyl    ClCCCCc1ccc(Cl)cc1           ClCC[CH]Cc1ccc(Cl)cc1 + [H]           4.313
2-thienyl       Clc1ccc(CCCc2cccs2)cc1       Clc1ccc(C[CH]Cc2cccs2)cc1 + [H]       4.322

### Hydrolysis of the C(=O)-N bond with O

substituent  molecule                  product                     reaction enthalpy (eV)
methyl       CCC(=O)N(C)Cc1ccccc1      CCC(=O)O + CNCc1ccccc1      0.254
H            CC(=O)N(C)Cc1ccccc1       CC(=O)O + CNCc1ccccc1       0.262
cyclopropyl  CN(Cc1ccccc1)C(=O)CC1CC1  CNCc1ccccc1 + O=C(O)CC1CC1  0.269
amino        CN(Cc1ccccc1)C(=O)CN      CNCc1ccccc1 + NCC(=O)O      0.278
aminomethyl  CN(Cc1ccccc1)C(=O)CCN     CNCc1ccccc1 + NCCC(=O)O     0.290
methoxy      COCC(=O)N(C)Cc1ccccc1     CNCc1ccccc1 + COCC(=O)O     0.324
mercapto     CN(Cc1ccccc1)C(=O)CS      CNCc1ccccc1 + O=C(O)CS      0.342
chloro       CN(Cc1ccccc1)C(=O)CCl     CNCc1ccccc1 + O=C(O)CCl     0.363

### Oxime formation with NO

substituent  molecule                 product                       reaction enthalpy (eV)
cyano        N#CCC(=O)CC(F)(F)F       N#CCC(CC(F)(F)F)=NO + O       -0.581
mercapto     O=C(CS)CC(F)(F)F         ON=C(CS)CC(F)(F)F + O         -0.561
ethynyl      C#CCC(=O)CC(F)(F)F       C#CCC(CC(F)(F)F)=NO + O       -0.548
2-furyl      O=C(Cc1ccco1)CC(F)(F)F   ON=C(Cc1ccco1)CC(F)(F)F + O   -0.541
hydroperoxy  O=C(COO)CC(F)(F)F        ON=C(COO)CC(F)(F)F + O        -0.535
tert-butyl   CC(C)(C)CC(=O)CC(F)(F)F  CC(C)(C)CC(CC(F)(F)F)=NO + O  -0.520
acetoxy      CC(=O)OCC(=O)CC(F)(F)F   CC(=O)OCC(CC(F)(F)F)=NO + O   -0.495
hydroxy      O=C(CO)CC(F)(F)F         OCC(CC(F)(F)F)=NO + O         -0.458